Distorted molecules: computed positions (pm) and forces (nN, ±0.014); atoms in the order of the SMILES, hydrogens last

**N=C(CCl)CC1CC1**

Energy above the relaxed shape: 874 zJ

18
positions, forces
N 161.9 -91.0 -109.8 -3.768 5.971 0.212
C 57.0 -120.8 -38.7 4.162 -2.257 -1.730
C 60.4 -268.8 -2.1 -1.756 -0.628 -1.639
Cl 47.8 -298.8 176.6 0.361 0.135 -1.321
C -55.5 -34.2 2.4 -1.260 -8.809 4.770
C -56.7 98.8 -30.5 -6.348 2.149 -13.964
C 9.4 205.1 16.7 31.915 -0.694 7.346
C -105.4 211.5 57.5 -29.045 5.305 3.897
H 140.2 17.3 -133.1 1.855 -4.220 0.315
H -29.9 -318.7 -50.2 1.709 0.693 1.241
H 153.1 -310.4 -50.6 -1.458 0.469 1.767
H -44.3 -34.0 111.1 -0.204 -0.584 0.838
H -148.0 -102.4 -10.5 1.410 2.569 -0.235
H -74.2 121.8 -146.6 -0.387 -1.248 3.649
H 92.7 167.2 117.3 -3.015 1.052 -3.673
H 79.2 269.5 -19.6 1.603 3.188 -3.111
H -171.2 302.4 -6.5 1.937 -4.478 3.220
H -161.6 177.7 150.3 2.291 1.382 -1.576

**N[C@H](C(=O)NCO)C1CCC1**

Energy above the relaxed shape: 41 zJ

25
positions, forces
N -191.1 -58.3 74.4 -1.968 -0.474 0.573
C -57.1 -81.2 29.7 0.643 2.045 -2.194
C 44.7 -32.7 129.2 0.687 -0.883 -0.426
O 161.5 -69.3 120.2 0.245 0.216 0.262
N 0.2 51.7 222.3 1.691 0.512 1.346
C 96.4 113.0 314.6 -0.021 -1.278 -1.949
O 190.2 192.2 248.9 0.684 -0.158 -0.428
C -34.7 -2.0 -102.1 -1.024 0.703 1.146
C -111.6 -45.5 -230.1 2.315 -2.506 1.524
C 15.7 -9.2 -309.2 -1.536 -0.197 -0.814
C 93.4 -19.6 -182.1 2.013 0.140 1.826
H -216.9 -131.4 140.3 -0.116 0.392 -0.029
H -258.3 -66.2 -2.0 0.593 0.145 0.264
H -34.3 -183.0 9.4 0.423 -1.702 -0.254
H -92.6 83.0 210.4 -1.483 0.700 0.086
H 46.4 176.9 381.1 -1.411 1.106 1.305
H 142.7 32.3 369.6 0.405 -0.347 0.170
H 244.3 131.7 196.2 -0.229 0.184 0.141
H -53.0 105.0 -81.0 0.047 -0.616 -0.144
H -200.8 2.4 -253.0 -2.669 1.318 -0.740
H -125.9 -155.5 -224.2 -0.023 0.893 -0.421
H 8.7 90.9 -347.1 0.056 0.976 -0.088
H 40.8 -72.6 -391.2 0.445 -0.821 -0.799
H 173.1 51.3 -162.1 0.127 0.166 -0.135
H 134.2 -118.1 -163.7 0.105 -0.516 -0.223